Computed conformers (isolated molecules, atoms numbered as in the SMILES, hydrogens last, from a machine-learned potential, ±0.4 kJ/mol):

C[Si](C)(C)[C@@]12CCC[C@@H]1COC[C@H]2Cl:

{"conformer": "1", "shape": "C1-Si2-C5-C6 -30°; Si2 on C5 equatorial; C6 on C5 axial; C8 on C9 equatorial; Cl14 on C13 axial", "delta_e_kj_per_mol": 0.00}
{"conformer": "2", "shape": "C1-Si2-C5-C6 -69°", "delta_e_kj_per_mol": 5.15}
{"conformer": "3", "shape": "C1-Si2-C5-C6 73°", "delta_e_kj_per_mol": 12.93}

C[Si](C)(C)[C@@]12CCC[C@H]1COC[C@H]2Cl:

{"conformer": "1", "shape": "C1-Si2-C5-C6 35°; Si2 on C5 axial; C6 on C5 equatorial; C8 on C9 equatorial; Cl14 on C13 equatorial", "delta_e_kj_per_mol": 0.00}
{"conformer": "2", "shape": "C1-Si2-C5-C6 -144°; Si2 on C5 axial; C6 on C5 equatorial; C8 on C9 equatorial; Cl14 on C13 equatorial", "delta_e_kj_per_mol": 9.41}
{"conformer": "3", "shape": "C1-Si2-C5-C6 -89°", "delta_e_kj_per_mol": 13.71}

CS(=O)(=O)/C=C\CCc1ccccc1:

{"conformer": "1", "shape": "C1-S2-C5-C6 104°; C5-C6-C7-C8 -113°; C6-C7-C8-C9 69°; C7-C8-C9-C10 -103°", "delta_e_kj_per_mol": 0.00}
{"conformer": "2", "shape": "C1-S2-C5-C6 -82°; C5-C6-C7-C8 -98°; C6-C7-C8-C9 177°; C7-C8-C9-C10 -82°", "delta_e_kj_per_mol": 6.19}
{"conformer": "3", "shape": "C1-S2-C5-C6 85°; C5-C6-C7-C8 102°; C6-C7-C8-C9 57°; C7-C8-C9-C10 -102°", "delta_e_kj_per_mol": 7.55}

CC(=O)n1nc(S)c(S(=O)(=O)NC(C)(C)C)n1:

{"conformer": "1", "shape": "C1-C2-N4-N5 5°; N5-C6-S7-H21 173°; C6-C8-S9-O10 29°; C8-S9-N12-C13 -76°; S9-N12-C13-C14 -78°", "delta_e_kj_per_mol": 0.00}
{"conformer": "2", "shape": "C1-C2-N4-N5 -178°; N5-C6-S7-H21 178°; C6-C8-S9-O10 124°; C8-S9-N12-C13 73°; S9-N12-C13-C14 -166°", "delta_e_kj_per_mol": 3.96}
{"conformer": "3", "shape": "C1-C2-N4-N5 -178°; N5-C6-S7-H21 160°; C6-C8-S9-O10 39°; C8-S9-N12-C13 -91°; S9-N12-C13-C14 51°", "delta_e_kj_per_mol": 4.48}
{"conformer": "4", "shape": "C1-C2-N4-N5 -179°; N5-C6-S7-H21 7°; C6-C8-S9-O10 68°; C8-S9-N12-C13 -89°; S9-N12-C13-C14 52°", "delta_e_kj_per_mol": 8.48}